# Calculated effects of one substituent (isolated molecules, 298.15 K, ±0.02 eV)

## Bond dissociation enthalpy

| substituent | molecule | product | bond dissociation enthalpy (eV) |
| --- | --- | --- | --- |
| tert-butyl | Cc1ccccc1C(C)(C)C | Cc1[c]cccc1C(C)(C)C + [H] | 4.844 |
| phenyl | Cc1ccccc1-c1ccccc1 | Cc1[c]cccc1-c1ccccc1 + [H] | 4.847 |
| dimethylamino | Cc1ccccc1N(C)C | Cc1[c]cccc1N(C)C + [H] | 4.856 |
| methylthio | CSc1ccccc1C | CSc1ccc[c]c1C + [H] | 4.866 |
| methyl | Cc1ccccc1C | Cc1[c]cccc1C + [H] | 4.871 |
| aminomethyl | Cc1ccccc1CN | Cc1[c]cccc1CN + [H] | 4.873 |
| benzyl | Cc1ccccc1Cc1ccccc1 | Cc1[c]cccc1Cc1ccccc1 + [H] | 4.873 |
| H | Cc1ccccc1 | Cc1[c]cccc1 + [H] | 4.874 |
| vinyl | C=Cc1ccccc1C | C=Cc1ccc[c]c1C + [H] | 4.876 |
| bromo | Cc1ccccc1Br | Cc1[c]cccc1Br + [H] | 4.877 |
| acetyl | CC(=O)c1ccccc1C | CC(=O)c1ccc[c]c1C + [H] | 4.880 |
| chloro | Cc1ccccc1Cl | Cc1[c]cccc1Cl + [H] | 4.884 |
| carbamoyl | Cc1ccccc1C(N)=O | Cc1[c]cccc1C(N)=O + [H] | 4.885 |
| ethynyl | C#Cc1ccccc1C | C#Cc1ccc[c]c1C + [H] | 4.888 |
| acetoxy | CC(=O)Oc1ccccc1C | CC(=O)Oc1ccc[c]c1C + [H] | 4.890 |
| carboxy | Cc1ccccc1C(=O)O | Cc1[c]cccc1C(=O)O + [H] | 4.892 |
| fluoro | Cc1ccccc1F | Cc1[c]cccc1F + [H] | 4.894 |
| trifluoromethyl | Cc1ccccc1C(F)(F)F | Cc1[c]cccc1C(F)(F)F + [H] | 4.900 |
| nitro | Cc1ccccc1[N+](=O)[O-] | Cc1[c]cccc1[N+](=O)[O-] + [H] | 4.904 |
| cyano | Cc1ccccc1C#N | Cc1[c]cccc1C#N + [H] | 4.909 |

| substituent | molecule | product | bond dissociation enthalpy (eV) |
| --- | --- | --- | --- |
| 4-fluorophenyl | Fc1ccc(CC(Br)C(F)F)cc1 | Fc1ccc([CH]C(Br)C(F)F)cc1 + [H] | 3.797 |
| 4-pyridyl | FC(F)C(Br)Cc1ccncc1 | FC(F)C(Br)[CH]c1ccncc1 + [H] | 3.840 |
| formyl | O=CCC(Br)C(F)F | O=C[CH]C(Br)C(F)F + [H] | 3.973 |
| mercapto | FC(F)C(Br)CS | FC(F)C(Br)[CH]S + [H] | 4.051 |
| methyl | CCC(Br)C(F)F | C[CH]C(Br)C(F)F + [H] | 4.187 |
| propargyl | C#CCCC(Br)C(F)F | C#CC[CH]C(Br)C(F)F + [H] | 4.260 |
| methylsulfonyl | CS(=O)(=O)CC(Br)C(F)F | CS(=O)(=O)[CH]C(Br)C(F)F + [H] | 4.299 |
| cyanomethyl | N#CCCC(Br)C(F)F | N#CC[CH]C(Br)C(F)F + [H] | 4.330 |
| H | CC(Br)C(F)F | [CH2]C(Br)C(F)F + [H] | 4.380 |

## Deprotonation enthalpy

| substituent | molecule | product | deprotonation enthalpy (eV) |
| --- | --- | --- | --- |
| nitro | O=C(O)CN[N+](=O)[O-] | O=C(O)C[N-][N+](=O)[O-] | 14.093 |
| 4-nitrophenyl | O=C(O)CNc1ccc([N+](=O)[O-])cc1 | O=C(O)C[N-]c1ccc([N+](=O)[O-])cc1 | 14.202 |
| cyano | N#CNCC(=O)O | N#C[N-]CC(=O)O | 14.254 |
| methylsulfonyl | CS(=O)(=O)NCC(=O)O | CS(=O)(=O)[N-]CC(=O)O | 14.299 |
| 4-(trifluoromethyl)phenyl | O=C(O)CNc1ccc(C(F)(F)F)cc1 | O=C(O)C[N-]c1ccc(C(F)(F)F)cc1 | 14.513 |
| 4-pyridyl | O=C(O)CNc1ccncc1 | O=C(O)C[N-]c1ccncc1 | 14.594 |
| trifluoromethyl | O=C(O)CNC(F)(F)F | O=C(O)C[N-]C(F)(F)F | 14.626 |
| formyl | O=CNCC(=O)O | O=C[N-]CC(=O)O | 14.654 |
| carboxy | O=C(O)CNC(=O)O | O=C(O)C[N-]C(=O)O | 14.676 |
| acetyl | CC(=O)NCC(=O)O | CC(=O)[N-]CC(=O)O | 14.704 |
| carbamoyl | NC(=O)NCC(=O)O | NC(=O)[N-]CC(=O)O | 14.737 |
| methoxycarbonyl | COC(=O)NCC(=O)O | COC(=O)[N-]CC(=O)O | 14.759 |
| 4-fluorophenyl | O=C(O)CNc1ccc(F)cc1 | O=C(O)C[N-]c1ccc(F)cc1 | 14.828 |
| 4-methylphenyl | Cc1ccc(NCC(=O)O)cc1 | Cc1ccc([N-]CC(=O)O)cc1 | 14.956 |
| propynyl | CC#CNCC(=O)O | CC#C[N-]CC(=O)O | 14.959 |
| 4-aminophenyl | Nc1ccc(NCC(=O)O)cc1 | Nc1ccc([N-]CC(=O)O)cc1 | 15.042 |
| 4-methoxyphenyl | COc1ccc(NCC(=O)O)cc1 | COc1ccc([N-]CC(=O)O)cc1 | 15.177 |
| dimethylphosphino | CP(C)NCC(=O)O | CP(C)[N-]CC(=O)O | 15.186 |
| vinyl | C=CNCC(=O)O | C=C[N-]CC(=O)O | 15.242 |
| dihydroxyboryl | O=C(O)CNB(O)O | O=C(O)C[N-]B(O)O | 16.085 |